# Computed conformers (gas phase, atoms numbered as in the SMILES, hydrogens last, machine-learned potential, ±0.4 kJ/mol)

## CN(C)[C@@]1(C)CN(/C=N/[C@@H]2Cc3nnncc3N2)c2cnccc21

| conformer | shape | energy above the lowest (kJ/mol) |
| --- | --- | --- |
| 1 | C1-N2-C4-C5 179°; C6-N7-C8-N9 0°; C8-N9-C10-C11 -123° | 0.0 |
| 2 | C1-N2-C4-C5 176°; C6-N7-C8-N9 -2°; C8-N9-C10-C11 -120° | 1.2 |
| 3 | C1-N2-C4-C5 -179°; C6-N7-C8-N9 1°; C8-N9-C10-C11 -121° | 1.5 |
| 4 | C1-N2-C4-C5 -57°; C6-N7-C8-N9 2°; C8-N9-C10-C11 111° | 8.9 |
| 5 | C1-N2-C4-C5 179°; C6-N7-C8-N9 -173°; C8-N9-C10-C11 107° | 15.2 |

## CN(C)[C@@]1(C)CN(/C=N/[C@H]2Cc3nnncc3N2)c2cnccc21

| conformer | shape | energy above the lowest (kJ/mol) |
| --- | --- | --- |
| 1 | C1-N2-C4-C5 178°; C6-N7-C8-N9 4°; C8-N9-C10-C11 124° | 0.0 |
| 2 | C1-N2-C4-C5 -58°; C6-N7-C8-N9 0°; C8-N9-C10-C11 122° | 0.5 |
| 3 | C1-N2-C4-C5 53°; C6-N7-C8-N9 3°; C8-N9-C10-C11 123° | 1.4 |

## CN(C)[C@@]1(C)CN(/C=N\[C@@H]2Cc3nnncc3N2)c2cnccc21

| conformer | shape | energy above the lowest (kJ/mol) |
| --- | --- | --- |
| 1 | C1-N2-C4-C5 54°; C6-N7-C8-N9 -29°; C8-N9-C10-C11 -62° | 0.0 |
| 2 | C1-N2-C4-C5 180°; C6-N7-C8-N9 40°; C8-N9-C10-C11 171° | 2.9 |
| 3 | C1-N2-C4-C5 -54°; C6-N7-C8-N9 -28°; C8-N9-C10-C11 -141° | 3.5 |
| 4 | C1-N2-C4-C5 -180°; C6-N7-C8-N9 -26°; C8-N9-C10-C11 -144° | 3.6 |
| 5 | C1-N2-C4-C5 177°; C6-N7-C8-N9 43°; C8-N9-C10-C11 171° | 5.5 |

## CN(C)[C@@]1(C)CN(/C=N\[C@H]2Cc3nnncc3N2)c2cnccc21

| conformer | shape | energy above the lowest (kJ/mol) |
| --- | --- | --- |
| 1 | C1-N2-C4-C5 -54°; C6-N7-C8-N9 -32°; C8-N9-C10-C11 105° | 0.0 |
| 2 | C1-N2-C4-C5 56°; C6-N7-C8-N9 -28°; C8-N9-C10-C11 105° | 0.7 |
| 3 | C1-N2-C4-C5 179°; C6-N7-C8-N9 32°; C8-N9-C10-C11 64° | 1.1 |
| 4 | C1-N2-C4-C5 178°; C6-N7-C8-N9 34°; C8-N9-C10-C11 65° | 1.8 |

## C#CCOC(=O)[C@@H](O)Cc1ccccc1

| conformer | shape | energy above the lowest (kJ/mol) |
| --- | --- | --- |
| 1 | C2-C3-O4-C5 81°; C3-O4-C5-O6 0°; O4-C5-C7-O8 177°; C5-C7-O8-H20 4°; C5-C7-C9-C10 -52°; hydrogen bond O8-H···O6 2.05 Å | 0.0 |
| 2 | C2-C3-O4-C5 -171°; C3-O4-C5-O6 -6°; O4-C5-C7-O8 149°; C5-C7-O8-H20 33°; C5-C7-C9-C10 57°; hydrogen bond O8-H···O6 2.23 Å | 5.1 |
| 3 | C2-C3-O4-C5 179°; C3-O4-C5-O6 0°; O4-C5-C7-O8 171°; C5-C7-O8-H20 8°; C5-C7-C9-C10 175°; hydrogen bond O8-H···O6 2.06 Å | 5.7 |
| 4 | C2-C3-O4-C5 83°; C3-O4-C5-O6 -3°; O4-C5-C7-O8 146°; C5-C7-O8-H20 33°; C5-C7-C9-C10 57°; hydrogen bond O8-H···O6 2.24 Å | 6.0 |
| 5 | C2-C3-O4-C5 81°; C3-O4-C5-O6 -2°; O4-C5-C7-O8 148°; C5-C7-O8-H20 31°; C5-C7-C9-C10 60°; hydrogen bond O8-H···O6 2.22 Å | 6.0 |

## CC(=O)[C@@H]1C[C@@](C)(CN[C@@H]2CCCc3cncnc32)CCO1

| conformer | shape | energy above the lowest (kJ/mol) |
| --- | --- | --- |
| 1 | C1-C2-C4-C5 107°; C5-C6-C8-N9 -68°; C6-C8-N9-C10 161°; C8-N9-C10-C11 65°; C2 on C4 equatorial; C7 on C6 equatorial; C8 on C6 axial | 0.0 |
| 2 | C1-C2-C4-C5 104°; C5-C6-C8-N9 -53°; C6-C8-N9-C10 -162°; C8-N9-C10-C11 -162°; C2 on C4 equatorial; C7 on C6 equatorial; C8 on C6 axial | 0.4 |
| 3 | C1-C2-C4-C5 157°; C5-C6-C8-N9 57°; C6-C8-N9-C10 172°; C8-N9-C10-C11 65°; C2 on C4 axial; C7 on C6 axial; C8 on C6 equatorial | 9.1 |
| 4 | C1-C2-C4-C5 156°; C5-C6-C8-N9 58°; C6-C8-N9-C10 162°; C8-N9-C10-C11 -167°; C2 on C4 axial; C7 on C6 axial; C8 on C6 equatorial | 13.5 |
| 5 | C1-C2-C4-C5 -55°; C5-C6-C8-N9 -62°; C6-C8-N9-C10 167°; C8-N9-C10-C11 -164°; C2 on C4 axial; C7 on C6 axial; C8 on C6 equatorial | 14.1 |